# Proton affinities of O=C(CF)NC[N+](=O)[O-], calculated (gas phase, 298.15 K, ±0.5 kcal/mol)

{"ion_formed": "O=[N+]([O-])CNC(=[OH+])CF", "atom": "O", "proton_affinity_kcal_per_mol": 193.8}